Isomers, computed (gas phase, 298.15 K, ±1 kJ/mol):

**C11H18F2N2**

{"isomer": "C=CN[C@H]1CC(F)(F)[C@@H]2CCCC[C@@]21N", "enthalpy_above_the_lowest_of_these_kj_per_mol": 0}
{"isomer": "C=CN[C@H]1CC(F)(F)[C@H]2CCCC[C@]12N", "enthalpy_above_the_lowest_of_these_kj_per_mol": 3}
{"isomer": "C=CN[C@H]1CC(F)(F)[C@H]2CCCC[C@@]12N", "enthalpy_above_the_lowest_of_these_kj_per_mol": 9}
{"isomer": "C=CN[C@H]1CC(F)(F)[C@@H]2CCCC[C@]21N", "enthalpy_above_the_lowest_of_these_kj_per_mol": 15}

**C11H13NO2S**

{"isomer": "C=C(CO/C=C/[S@](C)=O)c1ccncc1", "enthalpy_above_the_lowest_of_these_kj_per_mol": 0}
{"isomer": "C=C(CO/C=C\\[S@](C)=O)c1ccncc1", "enthalpy_above_the_lowest_of_these_kj_per_mol": 6}